Conformers, computed (gas phase, atoms numbered as in the SMILES, hydrogens last, ±0.4 kJ/mol):

**C[C@H](CS(N)(=O)=O)c1c(NCC2CC2)cnc2nncnc12**

{"conformer": "1", "shape": "C1-C2-C3-S4 174°; C2-C3-S4-N5 81°; C3-S4-N5-H29 -111°; C1-C2-C8-C9 -118°; C8-C9-N10-C11 -169°; hydrogen bond N10-H···O7 2.20 Å", "delta_e_kj_per_mol": 0.00}
{"conformer": "2", "shape": "C1-C2-C3-S4 172°; C2-C3-S4-N5 -166°; C3-S4-N5-H29 112°; C1-C2-C8-C9 -122°; C8-C9-N10-C11 -170°; hydrogen bond N10-H···O6 2.22 Å", "delta_e_kj_per_mol": 1.54}
{"conformer": "3", "shape": "C1-C2-C3-S4 170°; C2-C3-S4-N5 -166°; C3-S4-N5-H29 112°; C1-C2-C8-C9 -124°; C8-C9-N10-C11 -172°; hydrogen bond N10-H···O6 2.16 Å", "delta_e_kj_per_mol": 12.09}
{"conformer": "4", "shape": "C1-C2-C3-S4 -77°; C2-C3-S4-N5 172°; C3-S4-N5-H29 117°; C1-C2-C8-C9 39°; C8-C9-N10-C11 164°; hydrogen bond N10-H···O6 2.19 Å", "delta_e_kj_per_mol": 14.34}
{"conformer": "5", "shape": "C1-C2-C3-S4 172°; C2-C3-S4-N5 -54°; C3-S4-N5-H29 145°; C1-C2-C8-C9 -121°; C8-C9-N10-C11 -166°", "delta_e_kj_per_mol": 21.10}

**C[C@H](CS(N)(=O)=O)c1cc(/C=C/c2cnnnc2C#N)cnn1**

{"conformer": "1", "shape": "C1-C2-C3-S4 167°; C2-C3-S4-N5 -177°; C3-S4-N5-H30 117°; C1-C2-C8-C9 -124°; C9-C10-C11-C12 -175°", "delta_e_kj_per_mol": 0.00}
{"conformer": "2", "shape": "C1-C2-C3-S4 165°; C2-C3-S4-N5 -174°; C3-S4-N5-H30 116°; C1-C2-C8-C9 -137°; C9-C10-C11-C12 -26°", "delta_e_kj_per_mol": 0.59}
{"conformer": "3", "shape": "C1-C2-C3-S4 169°; C2-C3-S4-N5 -173°; C3-S4-N5-H30 -116°; C1-C2-C8-C9 -130°; C9-C10-C11-C12 -22°", "delta_e_kj_per_mol": 0.61}
{"conformer": "4", "shape": "C1-C2-C3-S4 178°; C2-C3-S4-N5 104°; C3-S4-N5-H30 -50°; C1-C2-C8-C9 -81°; C9-C10-C11-C12 -1°; hydrogen bond N5-H···N23 2.21 Å", "delta_e_kj_per_mol": 0.62}
{"conformer": "5", "shape": "C1-C2-C3-S4 76°; C2-C3-S4-N5 173°; C3-S4-N5-H30 118°; C1-C2-C8-C9 -101°; C9-C10-C11-C12 -3°", "delta_e_kj_per_mol": 5.66}

**C[C@H](CS(N)(=O)=O)c1nc(O)n[nH]1**

{"conformer": "1", "shape": "C1-C2-C3-S4 -180°; C2-C3-S4-N5 81°; C3-S4-N5-H20 121°; C1-C2-C8-N9 40°; N9-C10-O11-H22 0°", "delta_e_kj_per_mol": 0.00}
{"conformer": "2", "shape": "C1-C2-C3-S4 -180°; C2-C3-S4-N5 81°; C3-S4-N5-H20 -109°; C1-C2-C8-N9 39°; N9-C10-O11-H22 -178°", "delta_e_kj_per_mol": 1.18}
{"conformer": "3", "shape": "C1-C2-C3-S4 145°; C2-C3-S4-N5 -65°; C3-S4-N5-H20 -108°; C1-C2-C8-N9 1°; N9-C10-O11-H22 0°; hydrogen bond N13-H···O6 2.00 Å", "delta_e_kj_per_mol": 3.89}
{"conformer": "4", "shape": "C1-C2-C3-S4 179°; C2-C3-S4-N5 97°; C3-S4-N5-H20 79°; C1-C2-C8-N9 91°; N9-C10-O11-H22 178°; hydrogen bond N5-H···N9 2.15 Å", "delta_e_kj_per_mol": 4.92}
{"conformer": "5", "shape": "C1-C2-C3-S4 -42°; C2-C3-S4-N5 -170°; C3-S4-N5-H20 -120°; C1-C2-C8-N9 -103°; N9-C10-O11-H22 180°; hydrogen bond N13-H···O7 1.97 Å", "delta_e_kj_per_mol": 7.95}

**C[C@H](CS(N)(=O)=O)c1nnoc1OC(=O)[C@H]1CNCN1**

{"conformer": "1", "shape": "C1-C2-C3-S4 159°; C2-C3-S4-N5 74°; C3-S4-N5-H27 -123°; C1-C2-C8-N9 32°; O11-C12-O13-C14 -140°; hydrogen bond N5-H···N20 2.08 Å", "delta_e_kj_per_mol": 0.00}
{"conformer": "2", "shape": "C1-C2-C3-S4 95°; C2-C3-S4-N5 61°; C3-S4-N5-H27 -129°; C1-C2-C8-N9 28°; O11-C12-O13-C14 100°; hydrogen bond N5-H···N20 2.29 Å; hydrogen bond N20-H···O15 2.22 Å", "delta_e_kj_per_mol": 7.88}
{"conformer": "3", "shape": "C1-C2-C3-S4 -75°; C2-C3-S4-N5 -79°; C3-S4-N5-H27 114°; C1-C2-C8-N9 -149°; O11-C12-O13-C14 -73°; hydrogen bond N5-H···O15 2.03 Å", "delta_e_kj_per_mol": 17.23}
{"conformer": "4", "shape": "C1-C2-C3-S4 -75°; C2-C3-S4-N5 -79°; C3-S4-N5-H27 -117°; C1-C2-C8-N9 -148°; O11-C12-O13-C14 -72°; hydrogen bond N5-H···O15 2.01 Å", "delta_e_kj_per_mol": 19.39}
{"conformer": "5", "shape": "C1-C2-C3-S4 169°; C2-C3-S4-N5 -174°; C3-S4-N5-H27 113°; C1-C2-C8-N9 -90°; O11-C12-O13-C14 84°; hydrogen bond N20-H···O15 2.24 Å", "delta_e_kj_per_mol": 23.68}